Bonds broken and formed, calculated (gas phase, 298.15 K, bond dissociation enthalpies in kcal/mol, machine-learned potential, ±0.5 kcal/mol):

CCn1ccc(C)c1 + hydrogen chloride, Cl -> chloromethane, CCl + CCn1cccc1: ΔH 9.1 kcal/mol
  broken: C-C in CCn1ccc(C)c1 108.9, Cl-H in hydrogen chloride, Cl 103.0
  formed: C-Cl in chloromethane, CCl 83.6, C-H in CCn1cccc1 119.2

CCn1ccc(S)n1 + hydrogen, [H][H] -> Sc1cc[nH]n1 + ethane, CC: ΔH -9.5 kcal/mol
  broken: N-C in CCn1ccc(S)n1 86.2, H-H in hydrogen, [H][H] 104.1
  formed: N-H in Sc1cc[nH]n1 98.8, C-H in ethane, CC 101.0